Calculated reaction enthalpies from bond strengths (isolated molecules, 298.15 K, bond dissociation enthalpies in kcal/mol, ±0.6 kcal/mol)

C#Cc1cc(N)cc(C(N)=O)n1 + methane, C -> acetamide, CC(N)=O + C#Cc1cc(N)ccn1
Broken: C-C in C#Cc1cc(N)cc(C(N)=O)n1 101.0, C-H in methane, C 104.7
Formed: C-C in acetamide, CC(N)=O 87.7, C-H in C#Cc1cc(N)ccn1 107.4
ΔH = 205.7 - 195.1 = 10.6 kcal/mol